Calculated positions (Å), a relaxed molecule. Atoms in the order of the SMILES, hydrogens last

Positions:
N1 3.494 -1.449 4.322
C2 2.708 -1.145 3.208
C3 1.325 -0.995 3.331
C4 0.552 -0.628 2.241
C5 1.124 -0.407 0.984
C6 0.339 -0.041 -0.201
C7 -0.964 -0.311 -0.337
O8 -1.764 0.005 -1.389
C9 -1.155 0.725 -2.457
C10 -2.210 1.020 -3.501
C11 -3.373 1.843 -2.969
O12 -4.254 1.096 -2.153
C13 2.511 -0.541 0.877
C14 3.293 -0.904 1.965
H15 3.010 -1.967 5.037
H16 4.375 -1.881 4.098
H17 0.856 -1.149 4.295
H18 -0.512 -0.491 2.381
H19 0.880 0.448 -1.001
H20 -1.527 -0.840 0.419
H21 -0.735 1.655 -2.062
H22 -0.342 0.128 -2.876
H23 -2.593 0.088 -3.919
H24 -1.723 1.569 -4.310
H25 -3.973 2.214 -3.798
H26 -2.985 2.715 -2.426
H27 -3.707 0.608 -1.530
H28 2.986 -0.367 -0.079
H29 4.366 -0.996 1.852

SMILES: Nc1ccc(/C=C/OCCCO)cc1